Bond dissociation enthalpy by substituent (calculated, gas phase, 298.15 K, ±1.9 kJ/mol)

| substituent | molecule | product | bond dissociation enthalpy (kJ/mol) |
| --- | --- | --- | --- |
| 2-hydroxyethyl | OCCCc1ccccc1 | OCCCc1c[c]ccc1 + [H] | 469.0 |
| 4-aminophenyl | Nc1ccc(Cc2ccccc2)cc1 | Nc1ccc(Cc2c[c]ccc2)cc1 + [H] | 470.0 |
| isopropyl | CC(C)Cc1ccccc1 | CC(C)Cc1c[c]ccc1 + [H] | 470.3 |
| 2-thienyl | 2-benzylthiophene (c1ccc(Cc2cccs2)cc1) | [c]1cccc(Cc2cccs2)c1 + [H] | 470.3 |
| allyl | C=CCCc1ccccc1 | C=CCCc1c[c]ccc1 + [H] | 470.6 |
| oxiranyl | benzyloxirane (c1ccc(CC2CO2)cc1) | [c]1cccc(CC2CO2)c1 + [H] | 470.6 |
| dihydroxyboryl | OB(O)Cc1ccccc1 | OB(O)Cc1c[c]ccc1 + [H] | 470.8 |
| 4-pyridyl | c1ccc(Cc2ccncc2)cc1 | [c]1cccc(Cc2ccncc2)c1 + [H] | 471.1 |
| cyanomethyl | N#CCCc1ccccc1 | N#CCCc1c[c]ccc1 + [H] | 471.8 |
| difluoromethyl | FC(F)Cc1ccccc1 | FC(F)Cc1c[c]ccc1 + [H] | 471.9 |
| bromo | BrCc1ccccc1 | BrCc1c[c]ccc1 + [H] | 472.3 |
| methylsulfonyl | CS(=O)(=O)Cc1ccccc1 | CS(=O)(=O)Cc1c[c]ccc1 + [H] | 472.5 |